# Conformers (calculated, isolated molecules, atoms numbered as in the SMILES, hydrogens last, ±0.4 kJ/mol)

## OCCOCOCCCl

| conformer | shape | relative energy (kJ/mol) |
| --- | --- | --- |
| 1 | H10-O1-C2-C3 52°; O1-C2-C3-O4 -61°; C2-C3-O4-C5 173°; C3-O4-C5-O6 66°; O4-C5-O6-C7 69° | 0.0 |
| 2 | H10-O1-C2-C3 -170°; O1-C2-C3-O4 71°; C2-C3-O4-C5 -173°; C3-O4-C5-O6 -66°; O4-C5-O6-C7 -66° | 6.8 |
| 3 | H10-O1-C2-C3 177°; O1-C2-C3-O4 -179°; C2-C3-O4-C5 -177°; C3-O4-C5-O6 -66°; O4-C5-O6-C7 -65° | 7.3 |
| 4 | H10-O1-C2-C3 172°; O1-C2-C3-O4 -71°; C2-C3-O4-C5 161°; C3-O4-C5-O6 -66°; O4-C5-O6-C7 -53° | 8.4 |
| 5 | H10-O1-C2-C3 53°; O1-C2-C3-O4 -62°; C2-C3-O4-C5 175°; C3-O4-C5-O6 180°; O4-C5-O6-C7 68° | 9.4 |

## OCCOCOCO

| conformer | shape | relative energy (kJ/mol) |
| --- | --- | --- |
| 1 | H9-O1-C2-C3 67°; O1-C2-C3-O4 -76°; C2-C3-O4-C5 121°; C3-O4-C5-O6 -79°; O4-C5-O6-C7 -70°; hydrogen bond O1-H···O8 1.98 Å; hydrogen bond O8-H···O4 2.22 Å | 0.0 |
| 2 | H9-O1-C2-C3 54°; O1-C2-C3-O4 -62°; C2-C3-O4-C5 168°; C3-O4-C5-O6 66°; O4-C5-O6-C7 -167° | 10.2 |
| 3 | H9-O1-C2-C3 63°; O1-C2-C3-O4 -56°; C2-C3-O4-C5 -77°; C3-O4-C5-O6 154°; O4-C5-O6-C7 -81°; hydrogen bond O1-H···O8 1.98 Å | 13.5 |
| 4 | H9-O1-C2-C3 -59°; O1-C2-C3-O4 66°; C2-C3-O4-C5 -169°; C3-O4-C5-O6 -176°; O4-C5-O6-C7 -61°; hydrogen bond O8-H···O4 2.12 Å | 14.3 |
| 5 | H9-O1-C2-C3 -68°; O1-C2-C3-O4 -178°; C2-C3-O4-C5 -89°; C3-O4-C5-O6 -71°; O4-C5-O6-C7 -65°; hydrogen bond O8-H···O4 2.20 Å | 14.5 |

## OCOCOCF

| conformer | shape | relative energy (kJ/mol) |
| --- | --- | --- |
| 1 | H8-O1-C2-O3 66°; O1-C2-O3-C4 -81°; C2-O3-C4-O5 69°; O3-C4-O5-C6 71°; C4-O5-C6-F7 73°; hydrogen bond O1-H···O5 2.28 Å | 0.0 |
| 2 | H8-O1-C2-O3 73°; O1-C2-O3-C4 96°; C2-O3-C4-O5 -60°; O3-C4-O5-C6 -65°; C4-O5-C6-F7 -71° | 6.0 |
| 3 | H8-O1-C2-O3 61°; O1-C2-O3-C4 -130°; C2-O3-C4-O5 67°; O3-C4-O5-C6 57°; C4-O5-C6-F7 -94° | 6.5 |
| 4 | H8-O1-C2-O3 55°; O1-C2-O3-C4 61°; C2-O3-C4-O5 -114°; O3-C4-O5-C6 78°; C4-O5-C6-F7 -86° | 6.9 |
| 5 | H8-O1-C2-O3 -95°; O1-C2-O3-C4 53°; C2-O3-C4-O5 58°; O3-C4-O5-C6 66°; C4-O5-C6-F7 -90° | 7.9 |

## OCOCOCOC(F)(F)F

| conformer | shape | relative energy (kJ/mol) |
| --- | --- | --- |
| 1 | H12-O1-C2-O3 67°; O1-C2-O3-C4 69°; C2-O3-C4-O5 69°; O3-C4-O5-C6 60°; C4-O5-C6-O7 -92° | 0.0 |
| 2 | H12-O1-C2-O3 75°; O1-C2-O3-C4 95°; C2-O3-C4-O5 -59°; O3-C4-O5-C6 -64°; C4-O5-C6-O7 -75° | 0.6 |
| 3 | H12-O1-C2-O3 94°; O1-C2-O3-C4 -55°; C2-O3-C4-O5 -60°; O3-C4-O5-C6 -68°; C4-O5-C6-O7 -77° | 3.1 |
| 4 | H12-O1-C2-O3 51°; O1-C2-O3-C4 56°; C2-O3-C4-O5 -86°; O3-C4-O5-C6 -52°; C4-O5-C6-O7 93°; hydrogen bond O1-H···O7 2.18 Å | 3.6 |
| 5 | H12-O1-C2-O3 98°; O1-C2-O3-C4 -55°; C2-O3-C4-O5 -61°; O3-C4-O5-C6 -66°; C4-O5-C6-O7 92° | 6.5 |